Electron affinities of radicals (calculated, isolated molecules, 298.15 K, ±2 kJ/mol)

radical	anion	electron affinity (kJ/mol)
CN(C)C1COC([S])C1	CN(C)C1COC([S-])C1	222.4